**Reaction enthalpies from bond strengths, calculated (gas phase, 298.15 K, bond dissociation enthalpies in kJ/mol, ±2 kJ/mol)**

CS(=O)(=O)CC(N)C#N + F → CS(=O)(=O)CC(N)F + C#N: ΔH 23.4 kJ/mol
  broken: C-C in CS(=O)(=O)CC(N)C#N 444.5, F-H in F 570.3
  formed: C-F in CS(=O)(=O)CC(N)F 463.1, C-H in C#N 528.3